**Calculated conformers of CCC(C)(C)c1nccn1[C@@H](O)[C@@H](OC)c1cc(C)c(F)nn1 (isolated molecules, atoms numbered as in the SMILES, hydrogens last, ±0.4 kJ/mol)**

conformer,shape,relative energy (kJ/mol)
1,C1-C2-C3-C4 -64°; C2-C3-C6-N7 -117°; C9-N10-C11-O12 -60°; N10-C11-O12-H38 -54°; N10-C11-C13-O14 64°,0.0
2,C1-C2-C3-C4 61°; C2-C3-C6-N7 157°; C9-N10-C11-O12 -27°; N10-C11-O12-H38 99°; N10-C11-C13-O14 179°; hydrogen bond O12-H···N23 2.01 Å,4.8
3,C1-C2-C3-C4 -64°; C2-C3-C6-N7 93°; C9-N10-C11-O12 -39°; N10-C11-O12-H38 102°; N10-C11-C13-O14 173°; hydrogen bond O12-H···N23 1.96 Å,5.1
4,C1-C2-C3-C4 -51°; C2-C3-C6-N7 7°; C9-N10-C11-O12 -65°; N10-C11-O12-H38 -53°; N10-C11-C13-O14 66°,6.5
5,C1-C2-C3-C4 58°; C2-C3-C6-N7 116°; C9-N10-C11-O12 -57°; N10-C11-O12-H38 -62°; N10-C11-C13-O14 54°,9.0